Isomers, computed (gas phase, 298.15 K)

C12H18N2O3 (±0.012 eV)

isomer,ΔH relative to the lowest isomer listed (eV)
C#C[C@@H]1CC[C@H]2CCN[C@@]2(OCC(=O)OC)N1,0.000
C#C[C@@H]1CC[C@H]2CCN[C@]2(OCC(=O)OC)N1,0.062
C#C[C@@H]1CC[C@@H]2CCN[C@]2(OCC(=O)OC)N1,0.090
C#C[C@@H]1CC[C@@H]2CCN[C@@]2(OCC(=O)OC)N1,0.235

C7H9NO4 (±0.02 eV)

isomer,ΔH relative to the lowest isomer listed (eV)
NC(=O)CC(=O)/C=C/CC(=O)O,0.000
CC(=O)CC(=O)C(=O)CC(N)=O,0.341
COC(=O)C[C@@H](C#N)OC(C)=O,0.512
C#CCCOC(=O)OCC(N)=O,1.598
C#C[C@@H](O)C(=O)OCNC(C)=O,1.903
CC(=O)[C@@H](NO)Oc1ccoc1,3.535

C4H3BrN2O2 (±0.018 eV)

isomer,ΔH relative to the lowest isomer listed (eV)
O=c1cc(Br)[nH]c(=O)[nH]1,0.000
NC(=O)c1coc(Br)n1,1.015
O=C(O)c1cc(Br)n[nH]1,1.020
NC(=O)c1nc(Br)co1,1.089

C16H23N3O3S (±0.04 eV)

isomer,ΔH relative to the lowest isomer listed (eV)
Cc1ccccc1N(CN(C)C)[C@@H]1SC[C@H](C(=O)O)[C@H]1C(N)=O,0.000
CC[C@@H]1[C@@H](S)[C@](N)(/N=C\c2coc(C)c2)C[C@]2(NC(C)=O)O[C@H]12,1.800